## Electron affinities of radicals (computed, gas phase, 298.15 K, from a machine-learned potential, ±0.02 eV)

radical	anion	electron affinity (eV)
C[C]1CC(C(F)(F)F)CCC1=O	C[C-]1CC(C(F)(F)F)CCC1=O	1.831
CC1CC(C(F)(F)F)C[CH]C1=O	CC1CC(C(F)(F)F)C[CH-]C1=O	1.983
[CH2]C(=O)c1cc(CC)cc(C(=O)OC)c1	[CH2-]C(=O)c1cc(CC)cc(C(=O)OC)c1	2.228
C=CC=C([O])CC=O	C=CC=C([O-])CC=O	2.255
C=CC=C(O)[CH]C=O	C=CC=C(O)[CH-]C=O	2.310